**Torsional profiles, computed (gas phase, the rest relaxed at each angle, atoms numbered as in the SMILES, hydrogens last, ±0.004 eV)**

CO[C@@H]1CCN=N1:

| C1-O2-C3-C4 angle (degrees) | torsional energy (eV) |
| --- | --- |
| 0 | 0.292 |
| 30 | 0.159 |
| 60 | 0.072 |
| 90 | 0.132 |
| 120 | 0.225 |
| 150 | 0.099 |
| 180 | 0.000 |
| 210 | 0.051 |
| 240 | 0.121 |
| 270 | 0.101 |
| 300 | 0.168 |
| 330 | 0.286 |

N#Cc1ccc(-c2ccc([C@@H]3CO3)cc2)cc1:

| C9-C10-C11-C12 angle (degrees) | torsional energy (eV) |
| --- | --- |
| 0 | 0.087 |
| 30 | 0.019 |
| 60 | 0.004 |
| 90 | 0.051 |
| 120 | 0.098 |
| 150 | 0.106 |
| 180 | 0.084 |
| 210 | 0.018 |
| 240 | 0.004 |
| 270 | 0.051 |
| 300 | 0.099 |
| 330 | 0.107 |

CN(C)/C=C/[Si](C)(C)C:

| C4-C5-Si6-C7 angle (degrees) | torsional energy (eV) |
| --- | --- |
| 0 | 0.000 |
| 30 | 0.023 |
| 60 | 0.055 |
| 90 | 0.023 |
| 120 | 0.000 |
| 150 | 0.022 |
| 180 | 0.055 |
| 210 | 0.022 |
| 240 | 0.000 |
| 270 | 0.023 |
| 300 | 0.055 |
| 330 | 0.023 |